Computed positions (Å), relaxed molecules. Atoms in the order of the SMILES, hydrogens last

BrC1COOC1:

Positions:
Br1 1.966 0.237 -1.393
C2 0.156 0.063 -0.717
C3 -0.235 1.152 0.284
O4 -0.250 0.500 1.545
O5 -0.845 -0.784 1.198
C6 -0.004 -1.199 0.136
H7 -0.478 0.069 -1.594
H8 -1.231 1.535 0.051
H9 0.484 1.963 0.354
H10 -0.522 -2.004 -0.378
H11 0.959 -1.535 0.518

BrC(c1ccccc1)c1ccccc1:

Positions:
Br1 2.344 2.039 -0.398
C2 1.012 0.656 -0.828
C3 -0.391 1.188 -0.691
C4 -0.802 1.984 0.377
C5 -2.130 2.374 0.491
C6 -3.064 1.977 -0.461
C7 -2.660 1.190 -1.533
C8 -1.330 0.800 -1.645
C9 1.277 -0.578 -0.009
C10 1.190 -0.566 1.383
C11 1.405 -1.728 2.109
C12 1.706 -2.920 1.454
C13 1.793 -2.939 0.069
C14 1.583 -1.770 -0.659
H15 1.207 0.436 -1.874
H16 -0.078 2.322 1.105
H17 -2.435 2.995 1.322
H18 -4.095 2.286 -0.373
H19 -3.375 0.886 -2.283
H20 -1.019 0.186 -2.481
H21 0.964 0.358 1.899
H22 1.341 -1.704 3.189
H23 1.870 -3.824 2.022
H24 2.028 -3.859 -0.448
H25 1.659 -1.788 -1.738